# Enthalpies of homolysis, computed (gas phase, 298.15 K, some bonds left out, ±2 kJ/mol)

## CS(=O)(=O)C1CC(O)OC1=O

bond: radicals formed | enthalpy of homolysis (kJ/mol)
C-S: C[S](=O)=O + O=C1[CH]CC(O)O1 | 282.2
C-S: methyl radical, [CH3] + O=C1OC(O)CC1[S](=O)=O | 320.3
C-H: CS(=O)(=O)[C]1CC(O)OC1=O + hydrogen atom, [H] | 416.6
C-H: CS(=O)(=O)C1[CH]C(O)OC1=O + hydrogen atom, [H] | 417.8
C-H: CS(=O)(=O)C1C[C](O)OC1=O + hydrogen atom, [H] | 424.0
C-O: CS(=O)(=O)C1C[CH]OC1=O + hydroxyl radical, [OH] | 435.3
C-H: [CH2]S(=O)(=O)C1CC(O)OC1=O + hydrogen atom, [H] | 438.7
O-H: CS(=O)(=O)C1CC([O])OC1=O + hydrogen atom, [H] | 457.5

## CS(=O)(=O)C1CC(S(C)(=O)=O)C(=O)O1

C-S: CS(=O)(=O)C1C[CH]C(=O)O1 + C[S](=O)=O | 270.9
C-S: C[S](=O)=O + CS(=O)(=O)C1C[CH]OC1=O | 289.3
C-S: methyl radical, [CH3] + CS(=O)(=O)C1CC([S](=O)=O)OC1=O | 308.1
C-S: CS(=O)(=O)C1CC([S](=O)=O)C(=O)O1 + methyl radical, [CH3] | 314.8
C-H: CS(=O)(=O)[C]1CC(S(C)(=O)=O)OC1=O + hydrogen atom, [H] | 407.4
C-H: CS(=O)(=O)[C]1CC(S(C)(=O)=O)C(=O)O1 + hydrogen atom, [H] | 415.1
C-H: CS(=O)(=O)C1[CH]C(S(C)(=O)=O)C(=O)O1 + hydrogen atom, [H] | 416.0
C-H: [CH2]S(=O)(=O)C1CC(S(C)(=O)=O)OC1=O + hydrogen atom, [H] | 438.7
C-H: [CH2]S(=O)(=O)C1CC(S(C)(=O)=O)C(=O)O1 + hydrogen atom, [H] | 439.4

## CS(=O)(=O)C1CC(S)OC1=O

C-S: C[S](=O)=O + O=C1[CH]CC(S)O1 | 273.1
C-S: CS(=O)(=O)C1C[CH]OC1=O + sulfanyl radical, [SH] | 309.1
C-S: methyl radical, [CH3] + O=C1OC(S)CC1[S](=O)=O | 314.6
S-H: CS(=O)(=O)C1CC([S])OC1=O + hydrogen atom, [H] | 368.6
C-H: CS(=O)(=O)C1C[C](S)OC1=O + hydrogen atom, [H] | 399.6
C-H: CS(=O)(=O)C1[CH]C(S)OC1=O + hydrogen atom, [H] | 404.6
C-H: CS(=O)(=O)[C]1CC(S)OC1=O + hydrogen atom, [H] | 407.0
C-H: [CH2]S(=O)(=O)C1CC(S)OC1=O + hydrogen atom, [H] | 440.1

## CS(=O)(=O)C1CC(c2ccccc2)OC1=O

C-S: C[S](=O)=O + O=C1[CH]CC(c2ccccc2)O1 | 277.3
C-S: methyl radical, [CH3] + O=C1OC(c2ccccc2)CC1[S](=O)=O | 313.4
C-H: CS(=O)(=O)C1C[C](c2ccccc2)OC1=O + hydrogen atom, [H] | 361.2
C-H: CS(=O)(=O)[C]1CC(c2ccccc2)OC1=O + hydrogen atom, [H] | 408.4
C-H: CS(=O)(=O)C1[CH]C(c2ccccc2)OC1=O + hydrogen atom, [H] | 414.1
C-C: CS(=O)(=O)C1C[CH]OC1=O + phenyl radical, [c]1ccccc1 | 432.0
C-H: [CH2]S(=O)(=O)C1CC(c2ccccc2)OC1=O + hydrogen atom, [H] | 437.8
C-H: CS(=O)(=O)C1CC(c2c[c]ccc2)OC1=O + hydrogen atom, [H] | 472.5
C-H: CS(=O)(=O)C1CC(c2[c]cccc2)OC1=O + hydrogen atom, [H] | 473.2
C-H: CS(=O)(=O)C1CC(c2cc[c]cc2)OC1=O + hydrogen atom, [H] | 473.4

## CS(=O)(=O)C1CCC(=O)O1

C-S: C[S](=O)=O + O=C1CC[CH]O1 | 288.3
C-S: methyl radical, [CH3] + O=C1CCC([S](=O)=O)O1 | 305.1
C-H: CS(=O)(=O)C1C[CH]C(=O)O1 + hydrogen atom, [H] | 400.7
C-H: CS(=O)(=O)C1[CH]CC(=O)O1 + hydrogen atom, [H] | 413.7
C-H: CS(=O)(=O)[C]1CCC(=O)O1 + hydrogen atom, [H] | 414.0
C-H: [CH2]S(=O)(=O)C1CCC(=O)O1 + hydrogen atom, [H] | 438.9

## CSC1CC(Br)C(=O)O1

C-Br: CSC1C[CH]C(=O)O1 + bromine atom, [Br] | 258.4
C-S: C[S] + O=C1O[CH]CC1Br | 304.4
C-S: methyl radical, [CH3] + O=C1OC([S])CC1Br | 316.9
C-H: CSC1C[C](Br)C(=O)O1 + hydrogen atom, [H] | 383.7
C-H: CS[C]1CC(Br)C(=O)O1 + hydrogen atom, [H] | 392.2
C-H: [CH2]SC1CC(Br)C(=O)O1 + hydrogen atom, [H] | 400.8
C-H: CSC1[CH]C(Br)C(=O)O1 + hydrogen atom, [H] | 405.1

## CSC1CC(C(=O)O)C(=O)O1

C-S: C[S] + O=C(O)C1C[CH]OC1=O | 307.2
C-S: methyl radical, [CH3] + O=C(O)C1CC([S])OC1=O | 321.9
C-C: CSC1C[CH]C(=O)O1 + O=[C]O | 359.5
C-H: CSC1C[C](C(=O)O)C(=O)O1 + hydrogen atom, [H] | 377.0
C-H: CS[C]1CC(C(=O)O)C(=O)O1 + hydrogen atom, [H] | 395.8
C-H: [CH2]SC1CC(C(=O)O)C(=O)O1 + hydrogen atom, [H] | 401.2
C-H: CSC1[CH]C(C(=O)O)C(=O)O1 + hydrogen atom, [H] | 419.1
C-O: CSC1CC([C]=O)C(=O)O1 + hydroxyl radical, [OH] | 466.9
O-H: CSC1CC(C([O])=O)C(=O)O1 + hydrogen atom, [H] | 469.9

## CSC1CC(C(=O)O)OC1=O

C-S: C[S] + O=C1[CH]CC(C(=O)O)O1 | 281.4
C-S: methyl radical, [CH3] + O=C1OC(C(=O)O)CC1[S] | 321.9
C-H: CS[C]1CC(C(=O)O)OC1=O + hydrogen atom, [H] | 354.7
C-C: CSC1C[CH]OC1=O + O=[C]O | 365.4
C-H: CSC1C[C](C(=O)O)OC1=O + hydrogen atom, [H] | 369.5
C-H: [CH2]SC1CC(C(=O)O)OC1=O + hydrogen atom, [H] | 399.7
C-H: CSC1[CH]C(C(=O)O)OC1=O + hydrogen atom, [H] | 415.5
C-O: CSC1CC([C]=O)OC1=O + hydroxyl radical, [OH] | 455.6